Bond strengths, computed (gas phase, 298.15 K, ±0.5 kcal/mol)

CSc1coc(C2CC2)n1

bond	radicals formed	bond dissociation enthalpy (kcal/mol)
C-C	CSc1co[c]n1 + [CH]1CC1	122.5
C-H	CSc1[c]oc(C2CC2)n1 + [H] (hydrogen atom)	122.3
C-H	CSc1coc(C2[CH]C2)n1 + [H] (hydrogen atom)	109.1
C-H	CSc1coc([C]2CC2)n1 + [H] (hydrogen atom)	100.2
C-H	[CH2]Sc1coc(C2CC2)n1 + [H] (hydrogen atom)	95.2
C-S	C[S] + [c]1coc(C2CC2)n1	92.4
C-S	[CH3] (methyl radical) + [S]c1coc(C2CC2)n1	65.5

CSc1coc(C=O)n1

bond	radicals formed	bond dissociation enthalpy (kcal/mol)
C-H	CSc1[c]oc(C=O)n1 + [H] (hydrogen atom)	121.8
C-C	CSc1co[c]n1 + [CH]=O (formyl radical)	101.3
C-H	[CH2]Sc1coc(C=O)n1 + [H] (hydrogen atom)	95.2
C-H	CSc1coc([C]=O)n1 + [H] (hydrogen atom)	93.1
C-S	C[S] + O=Cc1n[c]co1	92.1
C-S	[CH3] (methyl radical) + O=Cc1nc([S])co1	67.4

CSc1coc(CO)n1

bond	radicals formed	bond dissociation enthalpy (kcal/mol)
C-H	CSc1[c]oc(CO)n1 + [H] (hydrogen atom)	122.6
C-C	CSc1co[c]n1 + [CH2]O	107.9
O-H	CSc1coc(C[O])n1 + [H] (hydrogen atom)	107.7
C-H	[CH2]Sc1coc(CO)n1 + [H] (hydrogen atom)	95.5
C-S	C[S] + OCc1n[c]co1	92.8
C-H	CSc1coc([CH]O)n1 + [H] (hydrogen atom)	81.6
C-O	[CH2]c1nc(SC)co1 + [OH] (hydroxyl radical)	80.4
C-S	[CH3] (methyl radical) + OCc1nc([S])co1	66.3

CSc1coc(F)n1

bond	radicals formed	bond dissociation enthalpy (kcal/mol)
C-F	CSc1co[c]n1 + [F] (fluorine atom)	130.7
C-H	CSc1[c]oc(F)n1 + [H] (hydrogen atom)	123.2
C-H	[CH2]Sc1coc(F)n1 + [H] (hydrogen atom)	95.8
C-S	C[S] + Fc1n[c]co1	93.1
C-S	[CH3] (methyl radical) + Fc1nc([S])co1	66.7

CSc1coc(N(C)C)n1

bond	radicals formed	bond dissociation enthalpy (kcal/mol)
C-H	CSc1[c]oc(N(C)C)n1 + [H] (hydrogen atom)	115.3
C-N	CSc1co[c]n1 + C[N]C	107.9
C-H	[CH2]Sc1coc(N(C)C)n1 + [H] (hydrogen atom)	95.1
C-S	C[S] + CN(C)c1n[c]co1	92.5
C-H	[CH2]N(C)c1nc(SC)co1 + [H] (hydrogen atom)	92.5
C-N	C[N]c1nc(SC)co1 + [CH3] (methyl radical)	68.3
C-S	[CH3] (methyl radical) + CN(C)c1nc([S])co1	63.9

CSc1coc(NC(C)=O)n1

bond	radicals formed	bond dissociation enthalpy (kcal/mol)
C-H	CSc1[c]oc(NC(C)=O)n1 + [H] (hydrogen atom)	118.4
C-N	CSc1co[c]n1 + CC([NH])=O	117.7
C-H	[CH2]C(=O)Nc1nc(SC)co1 + [H] (hydrogen atom)	98.0
C-H	[CH2]Sc1coc(NC(C)=O)n1 + [H] (hydrogen atom)	95.5
C-S	C[S] + CC(=O)Nc1n[c]co1	92.9
N-H	CSc1coc([N]C(C)=O)n1 + [H] (hydrogen atom)	90.8
C-C	CSc1coc(N[C]=O)n1 + [CH3] (methyl radical)	90.5
C-N	CSc1coc([NH])n1 + C[C]=O (acetyl radical)	75.5
C-S	[CH3] (methyl radical) + CC(=O)Nc1nc([S])co1	65.3

CSc1coc(S)n1

bond	radicals formed	bond dissociation enthalpy (kcal/mol)
C-H	CSc1[c]oc(S)n1 + [H] (hydrogen atom)	122.8
C-H	[CH2]Sc1coc(S)n1 + [H] (hydrogen atom)	95.5
C-S	CSc1co[c]n1 + [SH] (sulfanyl radical)	93.3
C-S	C[S] + Sc1n[c]co1	92.7
S-H	CSc1coc([S])n1 + [H] (hydrogen atom)	77.8
C-S	[CH3] (methyl radical) + [S]c1coc(S)n1	66.0

CSc1coc(SC)n1

bond	radicals formed	bond dissociation enthalpy (kcal/mol)
C-H	CSc1[c]oc(SC)n1 + [H] (hydrogen atom)	120.3
C-H	[CH2]Sc1nc(SC)co1 + [H] (hydrogen atom)	96.1
C-H	[CH2]Sc1coc(SC)n1 + [H] (hydrogen atom)	95.4
C-S	CSc1co[c]n1 + C[S]	93.7
C-S	C[S] + CSc1n[c]co1	92.6
C-S	CSc1coc([S])n1 + [CH3] (methyl radical)	66.4
C-S	[CH3] (methyl radical) + CSc1nc([S])co1	65.3